Calculated conformers (isolated molecules, atoms numbered as in the SMILES, hydrogens last, machine-learned potential, ±0.4 kJ/mol)

**CO/C(C[C@H]1CO1)=N\CC1CCC1**

conformer: shape | ΔE (kJ/mol)
1: C1-O2-C3-C4 5°; O2-C3-C4-C5 178°; C3-C4-C5-C6 97°; C3-N8-C9-C10 174°; N8-C9-C10-C11 52° | 0.00
2: C1-O2-C3-C4 0°; O2-C3-C4-C5 179°; C3-C4-C5-C6 96°; C3-N8-C9-C10 177°; N8-C9-C10-C11 -68° | 1.72
3: C1-O2-C3-C4 0°; O2-C3-C4-C5 178°; C3-C4-C5-C6 94°; C3-N8-C9-C10 -178°; N8-C9-C10-C11 69° | 1.90
4: C1-O2-C3-C4 12°; O2-C3-C4-C5 83°; C3-C4-C5-C6 -157°; C3-N8-C9-C10 179°; N8-C9-C10-C11 173° | 2.05
5: C1-O2-C3-C4 6°; O2-C3-C4-C5 178°; C3-C4-C5-C6 96°; C3-N8-C9-C10 -101°; N8-C9-C10-C11 55° | 2.99

**CO/C(C[C@H]1CO1)=N/Cc1ccc(OC)cc1**

1: C1-O2-C3-C4 -179°; O2-C3-C4-C5 58°; C3-C4-C5-C6 90°; C3-N8-C9-C10 76°; N8-C9-C10-C11 -138° | 0.00
2: C1-O2-C3-C4 177°; O2-C3-C4-C5 -79°; C3-C4-C5-C6 91°; C3-N8-C9-C10 -72°; N8-C9-C10-C11 130° | 2.42
3: C1-O2-C3-C4 178°; O2-C3-C4-C5 -82°; C3-C4-C5-C6 -148°; C3-N8-C9-C10 82°; N8-C9-C10-C11 38° | 4.72
4: C1-O2-C3-C4 -177°; O2-C3-C4-C5 87°; C3-C4-C5-C6 -14°; C3-N8-C9-C10 137°; N8-C9-C10-C11 94° | 5.71
5: C1-O2-C3-C4 177°; O2-C3-C4-C5 -84°; C3-C4-C5-C6 92°; C3-N8-C9-C10 -175°; N8-C9-C10-C11 32° | 10.54

**CO/C(C[C@H]1CO1)=N\Cc1ccc(OC)cc1**

1: C1-O2-C3-C4 5°; O2-C3-C4-C5 -91°; C3-C4-C5-C6 -34°; C3-N8-C9-C10 172°; N8-C9-C10-C11 14° | 0.00
2: C1-O2-C3-C4 2°; O2-C3-C4-C5 -89°; C3-C4-C5-C6 -34°; C3-N8-C9-C10 -177°; N8-C9-C10-C11 -27° | 1.05
3: C1-O2-C3-C4 4°; O2-C3-C4-C5 -90°; C3-C4-C5-C6 -34°; C3-N8-C9-C10 -83°; N8-C9-C10-C11 -64° | 1.13
4: C1-O2-C3-C4 -5°; O2-C3-C4-C5 179°; C3-C4-C5-C6 97°; C3-N8-C9-C10 -80°; N8-C9-C10-C11 -66° | 2.27
5: C1-O2-C3-C4 -1°; O2-C3-C4-C5 -177°; C3-C4-C5-C6 95°; C3-N8-C9-C10 102°; N8-C9-C10-C11 -176° | 5.38

**CO/C(CC=O)=N\CC(C)=O**

1: C1-O2-C3-C4 36°; O2-C3-C4-C5 64°; C3-C4-C5-O6 -117°; C3-N7-C8-C9 69°; N7-C8-C9-C10 168° | 0.00
2: C1-O2-C3-C4 -29°; O2-C3-C4-C5 -178°; C3-C4-C5-O6 126°; C3-N7-C8-C9 -70°; N7-C8-C9-C10 -169° | 0.15
3: C1-O2-C3-C4 2°; O2-C3-C4-C5 -86°; C3-C4-C5-O6 125°; C3-N7-C8-C9 73°; N7-C8-C9-C10 170° | 0.18
4: C1-O2-C3-C4 0°; O2-C3-C4-C5 85°; C3-C4-C5-O6 -126°; C3-N7-C8-C9 -72°; N7-C8-C9-C10 -174° | 0.33
5: C1-O2-C3-C4 -2°; O2-C3-C4-C5 -175°; C3-C4-C5-O6 -124°; C3-N7-C8-C9 -176°; N7-C8-C9-C10 -17° | 3.33

**CO/C(CC=O)=N/CC1CCC1**

1: C1-O2-C3-C4 177°; O2-C3-C4-C5 -92°; C3-C4-C5-O6 -124°; C3-N7-C8-C9 -127°; N7-C8-C9-C10 176° | 0.00
2: C1-O2-C3-C4 176°; O2-C3-C4-C5 -88°; C3-C4-C5-O6 -124°; C3-N7-C8-C9 -153°; N7-C8-C9-C10 -52° | 2.07
3: C1-O2-C3-C4 176°; O2-C3-C4-C5 -94°; C3-C4-C5-O6 -4°; C3-N7-C8-C9 -174°; N7-C8-C9-C10 -52° | 3.21
4: C1-O2-C3-C4 -177°; O2-C3-C4-C5 88°; C3-C4-C5-O6 124°; C3-N7-C8-C9 173°; N7-C8-C9-C10 173° | 3.35

**CO/C(CC=O)=N\CC1CCC1**

1: C1-O2-C3-C4 -1°; O2-C3-C4-C5 -176°; C3-C4-C5-O6 -124°; C3-N7-C8-C9 178°; N7-C8-C9-C10 51° | 0.00
2: C1-O2-C3-C4 -12°; O2-C3-C4-C5 -79°; C3-C4-C5-O6 120°; C3-N7-C8-C9 -179°; N7-C8-C9-C10 53° | 0.09
3: C1-O2-C3-C4 -9°; O2-C3-C4-C5 -81°; C3-C4-C5-O6 119°; C3-N7-C8-C9 174°; N7-C8-C9-C10 -68° | 1.33
4: C1-O2-C3-C4 -10°; O2-C3-C4-C5 -81°; C3-C4-C5-O6 119°; C3-N7-C8-C9 176°; N7-C8-C9-C10 173° | 1.54